A relaxed molecule: computed positions (pm); atoms in the order of the SMILES, hydrogens last

{"atoms": ["C", "C", "C", "C", "O", "C", "C", "O", "C", "O", "H", "H", "H", "H", "H", "H", "H", "H"],
 "positions": [[200.6, 97.9, 199.7], [67.6, 92.1, 196.3], [-16.7, 158.5, 91.2], [-92.2, 55.4, 10.5], [-214.9, 45.5, 20.2], [-16.0, -32.1, -76.8], [-79.8, -125.3, -151.6], [-211.0, -145.7, -151.8], [-6.7, -216.9, -244.2], [113.1, -215.1, -258.1], [256.3, 153.3, 125.3], [257.0, 48.0, 277.1], [14.2, 35.9, 272.1], [47.3, 216.0, 24.1], [-90.4, 224.8, 136.2], [91.4, -24.8, -83.7], [-248.3, -80.4, -87.6], [-71.5, -287.0, -298.9]]}

Bonds of each atom but hydrogen, with their lengths:
C1: C2 133.2, H11 108.2, H12 108.0
C2: C1 133.2, C3 150.2, H13 108.4
C3: C2 150.2, C4 151.1, H14 109.1, H15 108.9
C4: C3 151.1, O5 123.5, C6 145.2
O5: C4 123.5
C6: C4 145.2, C7 135.5, H16 107.9
C7: C6 135.5, O8 132.8, C9 149.4
O8: C7 132.8, H17 98.9
C9: C7 149.4, O10 120.6, H18 110.0
O10: C9 120.6

Double bonds: C1=C2, C4=O5, C6=C7, C9=O10

SMILES: C=CCC(=O)/C=C(\O)C=O